Computed bonds broken and formed (gas phase, 298.15 K, bond dissociation enthalpies in kJ/mol, ±1.9 kJ/mol)

CSCOCO + chloromethane, CCl -> CSCOC(C)O + hydrogen chloride, Cl: ΔH -55.7 kJ/mol
  broken: C-H in CSCOCO 403.5, C-Cl in chloromethane, CCl 349.7
  formed: C-C in CSCOC(C)O 377.8, H-Cl in hydrogen chloride, Cl 431.1